Computed vibrations (isolated molecules, harmonic):

C[S@@](=O)[C@@H](Br)CCOC(F)(F)F, C5H8BrF3O2S:

Vibrational wavenumbers, cm⁻¹: 16, 26, 50, 69, 107, 137, 186, 198, 203, 229, 281, 307, 345, 395, 440, 445, 473, 602, 623, 628, 692, 703, 768, 843, 923, 949, 958, 984, 1072, 1099, 1110, 1124, 1170, 1196, 1212, 1269, 1281, 1314, 1329, 1333, 1400, 1443, 1457, 1471, 1476, 1528, 3048, 3054, 3071, 3106, 3119, 3130, 3156, 3168
Zero-point energy: 363 kJ/mol
Entropy at 298.15 K (vibrations below 60 cm^-1 counted as 60): 495.3 J/(mol K)
Rotational constants (GHz): 0.901, 0.304, 0.259

CSC(=O)CC(=O)CC(C)=O, C7H10O3S:

Vibrational wavenumbers, cm⁻¹: 25, 50, 63, 74, 105, 114, 147, 162, 191, 257, 295, 339, 383, 452, 461, 529, 535, 569, 620, 739, 773, 791, 848, 895, 949, 979, 982, 1005, 1045, 1059, 1177, 1184, 1204, 1269, 1326, 1353, 1357, 1399, 1436, 1448, 1468, 1475, 1478, 1486, 1719, 1772, 1776, 3045, 3056, 3058, 3066, 3110, 3119, 3137, 3166, 3168, 3168
Zero-point energy: 424 kJ/mol
Entropy at 298.15 K (vibrations below 60 cm^-1 counted as 60): 479.9 J/(mol K)
Rotational constants (GHz): 1.457, 0.596, 0.476

O/N=C/[C@@H]1C[C@@H]2CCCC[C@@H]2CN1, C10H18N2O:

Vibrational wavenumbers, cm⁻¹: 53, 57, 111, 152, 185, 189, 244, 279, 292, 345, 361, 399, 406, 435, 477, 496, 546, 555, 623, 662, 771, 794, 826, 865, 880, 912, 931, 948, 958, 962, 992, 1018, 1032, 1039, 1082, 1097, 1108, 1132, 1150, 1159, 1182, 1186, 1204, 1237, 1264, 1271, 1282, 1290, 1295, 1321, 1331, 1344, 1356, 1363, 1371, 1380, 1387, 1395, 1407, 1425, 1448, 1479, 1492, 1494, 1498, 1503, 1509, 1519, 1705, 2934, 2963, 3004, 3016, 3019, 3028, 3033, 3039, 3048, 3068, 3072, 3075, 3080, 3084, 3096, 3121, 3522, 3844
Zero-point energy: 733 kJ/mol
Entropy at 298.15 K (vibrations below 60 cm^-1 counted as 60): 453.0 J/(mol K)
Rotational constants (GHz): 1.917, 0.386, 0.353

O/N=C/[C@@H]1C[C@H]2CCCC[C@@H]2CN1, C10H18N2O:

Vibrational wavenumbers, cm⁻¹: 41, 58, 115, 134, 175, 196, 269, 284, 300, 331, 335, 402, 408, 437, 448, 489, 521, 545, 572, 657, 766, 818, 852, 874, 886, 892, 927, 949, 958, 985, 987, 1006, 1049, 1058, 1071, 1097, 1117, 1138, 1152, 1166, 1169, 1190, 1219, 1234, 1257, 1270, 1287, 1302, 1310, 1327, 1336, 1346, 1354, 1365, 1375, 1384, 1389, 1394, 1407, 1413, 1448, 1482, 1487, 1489, 1493, 1496, 1506, 1518, 1705, 2969, 2975, 2991, 3004, 3010, 3018, 3021, 3023, 3030, 3051, 3061, 3061, 3074, 3077, 3080, 3118, 3527, 3845
Zero-point energy: 732 kJ/mol
Entropy at 298.15 K (vibrations below 60 cm^-1 counted as 60): 454.6 J/(mol K)
Rotational constants (GHz): 2.059, 0.371, 0.331